# Calculated enthalpies of isomers (isolated molecules, 298.15 K)

## C9H10FNS (±0.2 kcal/mol)

{"isomer": "CS[C@H]1N[C@H]1c1ccc(F)cc1", "delta_h_relative_to_the_lowest_isomer_listed_kcal_per_mol": 1.7}
{"isomer": "CS[C@H]1N[C@@H]1c1ccc(F)cc1", "delta_h_relative_to_the_lowest_isomer_listed_kcal_per_mol": 0.0}

## C2H6ClN (±0.2 kcal/mol)

{"isomer": "C[C@H](N)Cl", "delta_h_relative_to_the_lowest_isomer_listed_kcal_per_mol": 0.0}
{"isomer": "NCCCl", "delta_h_relative_to_the_lowest_isomer_listed_kcal_per_mol": 7.3}
{"isomer": "CNCCl", "delta_h_relative_to_the_lowest_isomer_listed_kcal_per_mol": 9.9}

## C19H17BrN2O2 (±1 kcal/mol)

{"isomer": "CC(=O)[C@](CCc1ccon1)(c1ccccc1)c1ccnc(Br)c1", "delta_h_relative_to_the_lowest_isomer_listed_kcal_per_mol": 23.6}
{"isomer": "Cc1cc(C=O)cc2ccc(CO)c([C@H](C)c3cncnc3Br)c12", "delta_h_relative_to_the_lowest_isomer_listed_kcal_per_mol": 0.0}